Conformers of O=C(O[C@]1(C(F)(F)F)CCNC1)[C@@H]1CCCNC1 (calculated, gas phase, atoms numbered as in the SMILES, hydrogens last, ±0.1 kcal/mol)

| conformer | shape | ΔE (kcal/mol) |
| --- | --- | --- |
| 1 | O1-C2-O3-C4 2°; C2-O3-C4-C5 -176°; O3-C4-C5-F6 -176°; O1-C2-C13-C14 3°; C2 on C13 equatorial; hydrogen bond N11-H···O1 2.28 Å | 0.00 |
| 2 | O1-C2-O3-C4 1°; C2-O3-C4-C5 -175°; O3-C4-C5-F6 -56°; O1-C2-C13-C14 -117°; C2 on C13 equatorial; hydrogen bond N11-H···O1 2.27 Å | 0.51 |
| 3 | O1-C2-O3-C4 0°; C2-O3-C4-C5 175°; O3-C4-C5-F6 176°; O1-C2-C13-C14 10°; C2 on C13 equatorial | 0.82 |
| 4 | O1-C2-O3-C4 0°; C2-O3-C4-C5 82°; O3-C4-C5-F6 -60°; O1-C2-C13-C14 104°; C2 on C13 equatorial | 3.00 |
| 5 | O1-C2-O3-C4 -5°; C2-O3-C4-C5 -74°; O3-C4-C5-F6 -48°; O1-C2-C13-C14 115°; C2 on C13 equatorial | 3.76 |